# Vibrations, calculated (gas phase, harmonic)

## Nc1ccc([C@@H]2CC[C@H](c3cccs3)C2=O)cc1, C15H15NOS

Vibrational wavenumbers, cm⁻¹: 19, 24, 47, 68, 95, 132, 165, 193, 226, 251, 272, 292, 354, 372, 383, 416, 454, 478, 514, 540, 553, 579, 584, 632, 646, 652, 668, 704, 711, 740, 763, 814, 828, 837, 843, 863, 866, 875, 906, 926, 938, 952, 971, 976, 1034, 1045, 1053, 1076, 1093, 1098, 1142, 1147, 1152, 1179, 1194, 1202, 1212, 1254, 1277, 1288, 1297, 1306, 1317, 1337, 1348, 1356, 1372, 1385, 1472, 1477, 1498, 1508, 1560, 1568, 1634, 1658, 1676, 1797, 3019, 3048, 3058, 3075, 3106, 3119, 3160, 3166, 3178, 3183, 3214, 3226, 3254, 3564, 3666
Zero-point energy: 701 kJ/mol
Entropy at 298.15 K (vibrations below 60 cm^-1 counted as 60): 525.0 J/(mol K)
Rotational constants (GHz): 0.699, 0.238, 0.206

## O=C(O)[C@@H]1CC[C@H](B(O)O)C1=O, C6H9BO5

Vibrational wavenumbers, cm⁻¹: 32, 46, 71, 113, 141, 199, 231, 282, 366, 382, 411, 493, 501, 543, 606, 616, 619, 655, 671, 717, 756, 767, 863, 895, 951, 955, 1007, 1030, 1062, 1069, 1102, 1120, 1132, 1187, 1191, 1238, 1254, 1286, 1301, 1340, 1352, 1372, 1424, 1453, 1505, 1518, 1769, 1820, 3038, 3056, 3059, 3066, 3125, 3132, 3744, 3766, 3849
Zero-point energy: 426 kJ/mol
Entropy at 298.15 K (vibrations below 60 cm^-1 counted as 60): 442.2 J/(mol K)
Rotational constants (GHz): 1.620, 0.632, 0.563

## O=C(O)[C@@H]1CC[C@H](C(F)(F)F)C1=O, C7H7F3O3

Vibrational wavenumbers, cm⁻¹: 23, 48, 58, 121, 149, 168, 229, 290, 314, 356, 408, 456, 488, 546, 559, 593, 612, 625, 682, 712, 740, 809, 860, 909, 923, 963, 999, 1068, 1088, 1127, 1156, 1174, 1196, 1202, 1226, 1263, 1291, 1293, 1316, 1346, 1355, 1397, 1409, 1492, 1512, 1803, 1822, 3062, 3063, 3081, 3114, 3136, 3144, 3768
Zero-point energy: 374 kJ/mol
Entropy at 298.15 K (vibrations below 60 cm^-1 counted as 60): 449.1 J/(mol K)
Rotational constants (GHz): 1.384, 0.571, 0.526

## O=C(O)[C@@H]1CC[C@@H](CCl)C1=O, C7H9ClO3

Vibrational wavenumbers, cm⁻¹: 34, 69, 100, 124, 191, 218, 274, 284, 394, 423, 483, 532, 575, 616, 668, 712, 750, 767, 785, 887, 902, 920, 958, 992, 1033, 1066, 1115, 1155, 1174, 1190, 1222, 1242, 1279, 1294, 1304, 1327, 1329, 1354, 1380, 1432, 1482, 1503, 1514, 1780, 1840, 3010, 3013, 3064, 3069, 3099, 3124, 3144, 3163, 3566
Zero-point energy: 412 kJ/mol
Entropy at 298.15 K (vibrations below 60 cm^-1 counted as 60): 423.7 J/(mol K)
Rotational constants (GHz): 1.882, 0.580, 0.504